Enthalpies of homolysis, computed (gas phase, 298.15 K, some bonds left out, machine-learned potential, ±0.4 kcal/mol)

FC(F)(F)N1CCCC1:

bond  radicals formed           enthalpy of homolysis (kcal/mol)
C-F   [F] + F[C](F)N1CCCC1      125.2
C-N   F[C](F)F + C1CC[N]C1      94.3
C-H   FC(F)(F)N1[CH]CCC1 + [H]  93.1
C-H   FC(F)(F)N1C[CH]CC1 + [H]  97.4

FC1CCN(Cl)C1:

bond  radicals formed        enthalpy of homolysis (kcal/mol)
C-F   [F] + ClN1C[CH]CC1     111.9
Cl-N  FC1CC[N]C1 + [Cl]      54.4
C-H   F[C]1CCN(Cl)C1 + [H]   99.2
C-H   FC1[CH]CN(Cl)C1 + [H]  99.4

FC1CCN(S)C1:

bond  radicals formed       enthalpy of homolysis (kcal/mol)
C-F   [F] + SN1C[CH]CC1     112.4
N-S   FC1CC[N]C1 + [SH]     59.2
C-H   F[C]1CCN(S)C1 + [H]   99.6
C-H   FC1[CH]CN(S)C1 + [H]  99.6
C-H   FC1C[CH]N(S)C1 + [H]  93.5
S-H   FC1CCN([S])C1 + [H]   68.8
C-H   FC1[CH]N(S)CC1 + [H]  89.9

FC1CCNC1:

bond  radicals formed    enthalpy of homolysis (kcal/mol)
C-F   [F] + [CH]1CCNC1   112.8
C-H   F[C]1CCNC1 + [H]   99.5
C-H   FC1[CH]CNC1 + [H]  99.2
C-H   FC1C[CH]NC1 + [H]  91.6
N-H   FC1CC[N]C1 + [H]   91.7
C-H   FC1[CH]NCC1 + [H]  88.1

FN1CCC(Br)C1:

bond  radicals formed        enthalpy of homolysis (kcal/mol)
F-N   [F] + BrC1CC[N]C1      68.1
C-Br  FN1C[CH]CC1 + [Br]     68.4
C-H   FN1C[CH]C(Br)C1 + [H]  97.0
C-H   FN1CC[C](Br)C1 + [H]   96.9

FN1CCC(C(F)(F)F)C1:

bond  radicals formed              enthalpy of homolysis (kcal/mol)
F-N   [F] + FC(F)(F)C1CC[N]C1      69.8
C-C   FN1C[CH]CC1 + F[C](F)F       99.1
C-F   F[C](F)C1CCN(F)C1 + [F]      127.7
C-H   FN1C[CH]C(C(F)(F)F)C1 + [H]  99.5
C-H   FN1CC[C](C(F)(F)F)C1 + [H]   100.1

FN1CCC(C2CC2)C1:

bond  radicals formed           enthalpy of homolysis (kcal/mol)
F-N   [F] + C1CC(C2CC2)C[N]1    69.0
C-C   FN1C[CH]CC1 + [CH]1CC1    96.4
C-H   FN1C[CH]C(C2CC2)C1 + [H]  98.0
C-H   FN1CC[C](C2CC2)C1 + [H]   94.5
C-H   FN1CCC([C]2CC2)C1 + [H]   106.1
C-H   FN1CCC(C2[CH]C2)C1 + [H]  108.8

FN1CCC(S)C1:

bond  radicals formed       enthalpy of homolysis (kcal/mol)
F-N   [F] + SC1CC[N]C1      68.8
C-S   FN1C[CH]CC1 + [SH]    72.0
C-H   FN1C[CH]C(S)C1 + [H]  97.4
C-H   FN1CC[C](S)C1 + [H]   92.2
S-H   FN1CCC([S])C1 + [H]   87.2